Reaction enthalpies from bond strengths, computed (isolated molecules, 298.15 K, bond dissociation enthalpies in kJ/mol, from a machine-learned potential, ±2 kJ/mol):

O=[N+]([O-])NCCCS + [H][H] -> N[N+](=O)[O-] + CCCS
Broken: N-C in O=[N+]([O-])NCCCS 384.1, H-H in [H][H] 435.4
Formed: N-H in N[N+](=O)[O-] 443.7, C-H in CCCS 424.3
ΔH = 819.5 - 868.0 = -48.5 kJ/mol

C#CCCN(C)N=O + [H][H] -> CN(C)N=O + C#CC
Broken: C-C in C#CCCN(C)N=O 282.6, H-H in [H][H] 435.4
Formed: C-H in CN(C)N=O 375.3, C-H in C#CC 382.9
ΔH = 718.0 - 758.2 = -40.2 kJ/mol

C=CCC(=O)NCC(C)=O + [H][H] -> C=CCC(=O)NC + CC=O
Broken: C-C in C=CCC(=O)NCC(C)=O 324.9, H-H in [H][H] 435.4
Formed: C-H in C=CCC(=O)NC 387.3, C-H in CC=O 372.9
ΔH = 760.3 - 760.2 = 0.1 kJ/mol

COC(=O)COC(=O)C(N)SC + N -> COC(=O)COC(=O)C(N)N + CS
Broken: C-S in COC(=O)COC(=O)C(N)SC 225.5, N-H in N 448.6
Formed: C-N in COC(=O)COC(=O)C(N)N 293.6, S-H in CS 360.3
ΔH = 674.1 - 653.9 = 20.2 kJ/mol

O=[N+]([O-])CCCO + Cl -> O=[N+]([O-])C(Cl)CCO + [H][H]
Broken: C-H in O=[N+]([O-])CCCO 405.3, Cl-H in Cl 431.1
Formed: C-Cl in O=[N+]([O-])C(Cl)CCO 321.4, H-H in [H][H] 435.4
ΔH = 836.4 - 756.8 = 79.6 kJ/mol

CCCCc1cccc(S(C)(=O)=O)c1 + N -> CS(=O)(=O)c1cccc(CCCN)c1 + C
Broken: C-C in CCCCc1cccc(S(C)(=O)=O)c1 375.3, N-H in N 448.6
Formed: C-N in CS(=O)(=O)c1cccc(CCCN)c1 363.7, C-H in C 438.0
ΔH = 823.9 - 801.7 = 22.2 kJ/mol

CC(=O)NC(C(=O)NC1(Br)CCCCN1)C(F)F + ClCl -> CC(=O)NC(C(=O)NC1(Br)CCC(Cl)CN1)C(F)F + Cl
Broken: C-H in CC(=O)NC(C(=O)NC1(Br)CCCCN1)C(F)F 419.4, Cl-Cl in ClCl 242.0
Formed: C-Cl in CC(=O)NC(C(=O)NC1(Br)CCC(Cl)CN1)C(F)F 358.5, H-Cl in Cl 431.1
ΔH = 661.4 - 789.6 = -128.2 kJ/mol